**Computed deprotonation enthalpies (isolated molecules, 298.15 K, from a machine-learned potential, ±3 kJ/mol)**

CN(c1cccnn1)C1CCCCCN1:

| ion formed | atom | deprotonation enthalpy (kJ/mol) |
| --- | --- | --- |
| CN(c1cccnn1)C1CCCCC[N-]1 | N | 1561.9 |

CN(c1ccn(CN)n1)c1ccccc1COc1c[nH]nn1:

| ion formed | atom | deprotonation enthalpy (kJ/mol) |
| --- | --- | --- |
| CN(c1ccn(CN)n1)c1ccccc1COc1c[n-]nn1 | N | 1412.4 |
| CN(c1ccn(C[NH-])n1)c1ccccc1COc1c[nH]nn1 | N | 1566.1 |

CN(c1ccncc1)C1CCCC1S(N)(=O)=O:

| ion formed | atom | deprotonation enthalpy (kJ/mol) |
| --- | --- | --- |
| CN(c1ccncc1)C1CCCC1S([NH-])(=O)=O | N | 1414.0 |
| CN(c1ccncc1)C1CCC[C-]1S(N)(=O)=O | C | 1496.0 |

CN(c1ccnnc1)C1NCC2CCC2N1:

| ion formed | atom | deprotonation enthalpy (kJ/mol) |
| --- | --- | --- |
| CN(c1ccnnc1)C1[N-]C2CCC2CN1 | N | 1516.3 |
| CN(c1ccnnc1)C1[N-]CC2CCC2N1 | N | 1536.0 |